Dissociation curves of CS/C=C/C[SiH3] and c1cc[nH]c1, S···C (computed, isolated molecules, molecules kept rigid in the shapes that they have in contact, zero with the same shapes far apart, machine-learned potential, ±0.4 kJ/mol)

distance (Å)	interaction energy (kJ/mol)
3.34	-15.5
3.54	-24.1
3.74	-26.2
3.94	-24.9
4.14	-22.3
4.44	-17.8
4.74	-13.8
5.24	-8.9
5.74	-5.8
6.74	-2.6
7.74	-1.4
9.74	-0.5